**Geometry (computed, isolated molecules, Å, at the energy minimum)**

24
C7H14O2S
C 0.38 -3.22 0.81
H 1.97 1.67 -1.06
H -1.00 1.05 1.17
H 0.71 -3.82 1.65
H -1.66 -0.32 -1.47
H -2.27 -0.89 0.09
H 0.76 1.08 1.08
H -1.42 -2.00 -1.00
H -0.58 -3.57 0.45
O -0.91 -1.55 2.33
H 1.01 2.32 -2.46
H 0.70 -0.71 -0.65
H -1.11 1.87 -1.23
O 1.52 -1.19 1.94
H 0.97 3.40 0.44
C -0.20 1.87 -0.65
C -1.46 -0.97 -0.62
C -0.15 -0.56 0.03
S 0.22 -1.57 1.45
H 0.00 4.06 -0.95
C 0.47 3.20 -0.49
C -0.15 0.90 0.50
H 1.13 -3.23 0.02
C 1.07 2.16 -1.40

Structure: C[C@@H](CC1CC1)S(C)(=O)=O

20
C8H11F
C 0.42 -1.22 0.01
H -1.62 -0.58 0.16
C -0.78 -0.44 -0.53
H 2.03 0.97 0.66
C 1.16 0.81 1.31
H 0.21 2.65 0.70
H 1.75 -1.23 1.70
C -1.48 -1.36 -2.93
C -0.46 1.06 -0.60
H -1.75 -1.73 -3.89
H 0.35 1.21 -1.32
C 0.88 -0.68 1.34
C -0.04 1.58 0.77
H 1.25 -1.14 -0.70
H 1.43 1.15 2.31
H -0.87 1.49 1.46
H -1.33 1.60 -0.97
F -0.13 -0.91 2.28
H 0.17 -2.28 0.10
C -1.18 -0.95 -1.84

Structure: C#C[C@@H]1CCC[C@@H](F)C1

32
C14H17N
N 1.35 3.53 -2.38
C -0.06 1.75 -1.48
C -0.06 1.01 -0.33
H 0.45 3.52 -0.42
C -1.01 -2.36 -1.61
C 0.01 -0.54 2.19
H 2.01 -1.36 2.29
H -0.35 1.72 -3.62
C 1.53 -0.38 2.29
H -0.44 0.45 2.23
H -1.58 -1.47 3.35
C -0.68 -0.20 -2.75
H 1.81 0.13 3.21
C -0.69 -0.99 -1.57
C -0.37 -1.17 0.87
C -0.50 -1.30 3.41
C -0.37 1.13 -2.71
H 2.19 3.06 -2.08
H 0.19 1.50 0.60
H -0.30 -0.73 4.31
C -0.37 -0.38 -0.33
H -0.93 -0.68 -3.69
H -1.25 -2.81 -2.57
C -1.02 -3.10 -0.46
H -0.62 3.79 -1.79
H -0.71 -3.11 1.66
H 1.55 4.52 -2.38
C 0.26 3.22 -1.46
H -1.26 -4.16 -0.49
C -0.70 -2.50 0.77
H 1.93 0.18 1.44
H -0.01 -2.27 3.51

Structure: CC(C)c1cccc2ccc(CN)cc12